Computed deprotonation enthalpies of CSC(=O)CCC#N (isolated molecules, 298.15 K, ±0.02 eV):

{"ion_formed": "CSC(=O)[CH-]CC#N", "atom": "C", "deprotonation_enthalpy_ev": 15.157}
{"ion_formed": "CSC(=O)C[CH-]C#N", "atom": "C", "deprotonation_enthalpy_ev": 15.860}